Calculated conformers (gas phase, atoms numbered as in the SMILES, hydrogens last, machine-learned potential, ±0.1 kcal/mol)

C[Si](C)(C)[C@@H]1CCC[C@H]2CNCCC[C@@H]2CN1

conformer  shape              ΔE (kcal/mol)
1          C1-Si2-C5-C6 52°   0.00
2          C1-Si2-C5-C6 -48°  0.46
3          C1-Si2-C5-C6 -66°  1.51
4          C1-Si2-C5-C6 70°   4.15

C[Si](C)(C)[C@@H]1CCC[C@H]2CNCCC[C@H]2CN1

conformer  shape              ΔE (kcal/mol)
1          C1-Si2-C5-C6 51°   0.00
2          C1-Si2-C5-C6 78°   0.05
3          C1-Si2-C5-C6 -52°  2.52
4          C1-Si2-C5-C6 56°   4.01